Computed reaction enthalpies from bond strengths (isolated molecules, 298.15 K, bond dissociation enthalpies in kcal/mol, machine-learned potential, ±0.5 kcal/mol)

NCc1coc([N+](=O)[O-])n1 + hydrogen chloride, Cl → NCc1nc([N+](=O)[O-])oc1Cl + hydrogen, [H][H]
Broken: C-H in NCc1coc([N+](=O)[O-])n1 122.1, Cl-H in hydrogen chloride, Cl 103.0
Formed: C-Cl in NCc1nc([N+](=O)[O-])oc1Cl 101.2, H-H in hydrogen, [H][H] 104.1
ΔH = 225.1 - 205.3 = 19.8 kcal/mol